**Electron affinities of radicals, computed (gas phase, 298.15 K, ±0.6 kcal/mol)**

radical	anion	electron affinity (kcal/mol)
[CH2]C(=O)NCOC(=O)NCC1CC1	[CH2-]C(=O)NCOC(=O)NCC1CC1	42.2
CC(=O)[N]COC(=O)NCC1CC1	CC(=O)[N-]COC(=O)NCC1CC1	71.5
CC(=O)NCOC(=O)[N]CC1CC1	CC(=O)NCOC(=O)[N-]CC1CC1	71.3
[CH2]C(=O)NCOC(=O)NCC=O	[CH2-]C(=O)NCOC(=O)NCC=O	47.7
CC(=O)[N]COC(=O)NCC=O	CC(=O)[N-]COC(=O)NCC=O	75.3
CC(=O)NCOC(=O)[N]CC=O	CC(=O)NCOC(=O)[N-]CC=O	79.5
CC(=O)NCOC(=O)N[CH]C=O	CC(=O)NCOC(=O)N[CH-]C=O	47.7
[CH2]C(=O)NCOC(=O)NCCc1ccccc1	[CH2-]C(=O)NCOC(=O)NCCc1ccccc1	47.1
CC(=O)[N]COC(=O)NCCc1ccccc1	CC(=O)[N-]COC(=O)NCCc1ccccc1	75.1
CC(=O)NCOC(=O)[N]CCc1ccccc1	CC(=O)NCOC(=O)[N-]CCc1ccccc1	74.5
[CH2]C(=O)NCOC(=O)NCCl	[CH2-]C(=O)NCOC(=O)NCCl	45.7
CC(=O)[N]COC(=O)NCCl	CC(=O)[N-]COC(=O)NCCl	84.1
CC(=O)NCOC(=O)[N]CCl	CC(=O)NCOC(=O)[N-]CCl	83.7
[CH2]C(=O)NCOC(=O)NCN(C)C	[CH2-]C(=O)NCOC(=O)NCN(C)C	43.5
CC(=O)[N]COC(=O)NCN(C)C	CC(=O)[N-]COC(=O)NCN(C)C	69.7
CC(=O)NCOC(=O)[N]CN(C)C	CC(=O)NCOC(=O)[N-]CN(C)C	72.5
[CH2]C(=O)NCOC(=O)NCO	[CH2-]C(=O)NCOC(=O)NCO	44.3
CC(=O)[N]COC(=O)NCO	CC(=O)[N-]COC(=O)NCO	72.6
CC(=O)NCOC(=O)[N]CO	CC(=O)NCOC(=O)[N-]CO	77.7
CC(=O)NCOC(=O)NC[O]	CC(=O)NCOC(=O)NC[O-]	61.9
[CH2]C(=O)NCOC(=O)NCS(C)(=O)=O	[CH2-]C(=O)NCOC(=O)NCS(C)(=O)=O	56.1
CC(=O)[N]COC(=O)NCS(C)(=O)=O	CC(=O)[N-]COC(=O)NCS(C)(=O)=O	81.7
CC(=O)NCOC(=O)[N]CS(C)(=O)=O	CC(=O)NCOC(=O)[N-]CS(C)(=O)=O	88.2
CC(=O)NCOC(=O)N[CH]S(C)(=O)=O	CC(=O)NCOC(=O)N[CH-]S(C)(=O)=O	53.3
[CH2]S(=O)(=O)CNC(=O)OCNC(C)=O	[CH2-]S(=O)(=O)CNC(=O)OCNC(C)=O	67.1
[CH2]C(=O)NCOC(=O)NCc1ccccc1	[CH2-]C(=O)NCOC(=O)NCc1ccccc1	42.1
CC(=O)[N]COC(=O)NCc1ccccc1	CC(=O)[N-]COC(=O)NCc1ccccc1	72.9
CC(=O)NCOC(=O)[N]Cc1ccccc1	CC(=O)NCOC(=O)[N-]Cc1ccccc1	69.9